Electron affinities of radicals, calculated (isolated molecules, 298.15 K, from a machine-learned potential, ±0.02 eV)

{"radical": "[NH]C(=O)C1CCCCC1OCc1ccoc1", "anion": "[NH-]C(=O)C1CCCCC1OCc1ccoc1", "electron_affinity_ev": 3.077}
{"radical": "NC(=O)[C]1CCCCC1OCc1ccoc1", "anion": "NC(=O)[C-]1CCCCC1OCc1ccoc1", "electron_affinity_ev": 1.544}
{"radical": "[NH]C(=O)C1CCCCCC1", "anion": "[NH-]C(=O)C1CCCCCC1", "electron_affinity_ev": 2.867}
{"radical": "NC(=O)[C]1CCCCCC1", "anion": "NC(=O)[C-]1CCCCCC1", "electron_affinity_ev": 1.290}
{"radical": "[NH]C(=O)C1CCCCCC1Cl", "anion": "[NH-]C(=O)C1CCCCCC1Cl", "electron_affinity_ev": 3.165}